## Computed torsional energies of NC(=O)c1ccn[nH]1 (gas phase, the rest relaxed at each angle, atoms numbered as in the SMILES, hydrogens last, ±0.4 kJ/mol)

N1-C2-C4-C5 angle (degrees),energy (kJ/mol)
0,0.0
30,4.4
60,17.7
90,31.2
120,25.8
150,17.5
180,21.9
210,17.5
240,25.8
270,31.2
300,17.7
330,4.4